Electron affinities of radicals, calculated (gas phase, 298.15 K, machine-learned potential, ±0.4 kcal/mol)

| radical | anion | electron affinity (kcal/mol) |
| --- | --- | --- |
| C=C[C](F)S(C)=O | C=C[C-](F)S(C)=O | 39.2 |
| [CH2]S(=O)C(F)C=C | C=CC(F)S([CH2-])=O | 47.8 |
| COCc1cccc(CB([O])O)c1 | COCc1cccc(CB([O-])O)c1 | 72.6 |